Effects of one substituent, calculated (gas phase, 298.15 K, ±0.02 eV)

Bond dissociation enthalpy

substituent: molecule; product; bond dissociation enthalpy (eV)
hydroxymethyl: COCCCCCO; COC[CH]CCCO + [H]; 4.234
hydroxy: COCCCCO; COC[CH]CCO + [H]; 4.277
carbamoyl: COCCCCC(N)=O; COC[CH]CCC(N)=O + [H]; 4.297
methoxycarbonyl: COCCCCC(=O)OC; COC[CH]CCC(=O)OC + [H]; 4.304
acetamido: COCCCCNC(C)=O; COC[CH]CCNC(C)=O + [H]; 4.305
ethyl: CCCCCCOC; CCCC[CH]COC + [H]; 4.315
methylsulfonyl: COCCCCS(C)(=O)=O; COC[CH]CCS(C)(=O)=O + [H]; 4.320
acetoxy: COCCCCOC(C)=O; COC[CH]CCOC(C)=O + [H]; 4.331
aminomethyl: COCCCCCN; COC[CH]CCCN + [H]; 4.333
methyl: CCCCCOC; CCC[CH]COC + [H]; 4.333
benzyl: COCCCCCc1ccccc1; COC[CH]CCCc1ccccc1 + [H]; 4.334
isopropyl: COCCCCC(C)C; COC[CH]CCC(C)C + [H]; 4.335
carboxy: COCCCCC(=O)O; COC[CH]CCC(=O)O + [H]; 4.338
trifluoromethyl: COCCCCC(F)(F)F; COC[CH]CCC(F)(F)F + [H]; 4.339
tert-butyl: COCCCCC(C)(C)C; COC[CH]CCC(C)(C)C + [H]; 4.340
acetyl: COCCCCC(C)=O; COC[CH]CCC(C)=O + [H]; 4.343
cyano: COCCCCC#N; COC[CH]CCC#N + [H]; 4.343
bromo: COCCCCBr; COC[CH]CCBr + [H]; 4.344
ethynyl: C#CCCCCOC; C#CCC[CH]COC + [H]; 4.350
fluoro: COCCCCF; COC[CH]CCF + [H]; 4.357

Hydrogenation of the C=C bond with [H][H]

substituent: molecule; product; reaction enthalpy (eV)
2-furyl: C1=CC(c2ccco2)C=CC1; C1=CC(c2ccco2)CCC1; -1.226
methoxycarbonyl: COC(=O)C1C=CCC=C1; COC(=O)C1C=CCCC1; -1.218
ethynyl: C#CC1C=CCC=C1; C#CC1C=CCCC1; -1.216
phenoxy: C1=CC(Oc2ccccc2)C=CC1; C1=CC(Oc2ccccc2)CCC1; -1.213
trifluoromethoxy: FC(F)(F)OC1C=CCC=C1; FC(F)(F)OC1C=CCCC1; -1.207
2-thienyl: C1=CC(c2cccs2)C=CC1; C1=CC(c2cccs2)CCC1; -1.178
chloromethyl: ClCC1C=CCC=C1; ClCC1C=CCCC1; -1.177
carbamoyl: NC(=O)C1C=CCC=C1; NC(=O)C1C=CCCC1; -1.177
4-cyanophenyl: N#Cc1ccc(C2C=CCC=C2)cc1; N#Cc1ccc(C2C=CCCC2)cc1; -1.174
fluoromethyl: FCC1C=CCC=C1; FCC1C=CCCC1; -1.172
benzyl: C1=CC(Cc2ccccc2)C=CC1; C1=CC(Cc2ccccc2)CCC1; -1.171
4-chlorophenyl: Clc1ccc(C2C=CCC=C2)cc1; Clc1ccc(C2C=CCCC2)cc1; -1.170
phenyl: C1=CC(c2ccccc2)C=CC1; C1=CC(c2ccccc2)CCC1; -1.168
cyclopropyl: C1=CC(C2CC2)C=CC1; C1=CC(C2CC2)CCC1; -1.168
hydroxymethyl: OCC1C=CCC=C1; OCC1C=CCCC1; -1.161
ethyl: CCC1C=CCC=C1; CCC1C=CCCC1; -1.153
methylsulfinyl: CS(=O)C1C=CCC=C1; CS(=O)C1C=CCCC1; -1.141
dimethylphosphino: CP(C)C1C=CCC=C1; CP(C)C1C=CCCC1; -1.104
methylthio: CSC1C=CCC=C1; CSC1C=CCCC1; -1.090
trimethylsilyl: C[Si](C)(C)C1C=CCC=C1; C[Si](C)(C)C1C=CCCC1; -1.059

Proton affinity

substituent: molecule; product; proton affinity (eV)
cyano: CSCOc1cccc(C#N)c1; CSC[OH+]c1cccc(C#N)c1; 7.974
fluoro: CSCOc1cccc(F)c1; CSC[OH+]c1cccc(F)c1; 8.195
formyl: CSCOc1cccc(C=O)c1; CSC[OH+]c1cccc(C=O)c1; 8.195
chloro: CSCOc1cccc(Cl)c1; CSC[OH+]c1cccc(Cl)c1; 8.203
carboxy: CSCOc1cccc(C(=O)O)c1; CSC[OH+]c1cccc(C(=O)O)c1; 8.241
ethynyl: C#Cc1cccc(OCSC)c1; C#Cc1cccc([OH+]CSC)c1; 8.297
carbamoyl: CSCOc1cccc(C(N)=O)c1; CSC[OH+]c1cccc(C(N)=O)c1; 8.308
methoxycarbonyl: COC(=O)c1cccc(OCSC)c1; COC(=O)c1cccc([OH+]CSC)c1; 8.320
acetoxy: CSCOc1cccc(OC(C)=O)c1; CSC[OH+]c1cccc(OC(C)=O)c1; 8.386
vinyl: C=Cc1cccc(OCSC)c1; C=Cc1cccc([OH+]CSC)c1; 8.391
phenyl: CSCOc1cccc(-c2ccccc2)c1; CSC[OH+]c1cccc(-c2ccccc2)c1; 8.431
methylthio: CSCOc1cccc(SC)c1; CSC[OH+]c1cccc(SC)c1; 8.434
methyl: CSCOc1cccc(C)c1; CSC[OH+]c1cccc(C)c1; 8.443
ethyl: CCc1cccc(OCSC)c1; CCc1cccc([OH+]CSC)c1; 8.452
isopropyl: CSCOc1cccc(C(C)C)c1; CSC[OH+]c1cccc(C(C)C)c1; 8.464
methoxy: COc1cccc(OCSC)c1; COc1cccc([OH+]CSC)c1; 8.465
tert-butyl: CSCOc1cccc(C(C)(C)C)c1; CSC[OH+]c1cccc(C(C)(C)C)c1; 8.483
amino: CSCOc1cccc(N)c1; CSC[OH+]c1cccc(N)c1; 8.520
aminomethyl: CSCOc1cccc(CN)c1; CSC[OH+]c1cccc(CN)c1; 8.547
acetamido: CSCOc1cccc(NC(C)=O)c1; CSC[OH+]c1cccc(NC(C)=O)c1; 8.549